## Calculated conformers (isolated molecules, atoms numbered as in the SMILES, hydrogens last, from a machine-learned potential, ±0.4 kJ/mol)

### C1CC[C@@]23CCS[C@@H]2CC[C@H]3C1

| conformer | shape | ΔE (kJ/mol) |
| --- | --- | --- |
| 1 | C5 on C4 equatorial; C8 on C4 axial; C10 on C11 equatorial | 0.0 |
| 2 | C5 on C4 axial; C8 on C4 equatorial; C10 on C11 axial | 4.0 |
| 3 | differs in other angles | 10.6 |
| 4 | differs in other angles | 12.8 |

### C1CC[C@@]23CCS[C@H]2CC[C@@H]3C1

| conformer | shape | ΔE (kJ/mol) |
| --- | --- | --- |
| 1 | C5 on C4 axial; C8 on C4 equatorial; C10 on C11 equatorial | 0.0 |
| 2 | differs in other angles | 6.1 |

### C1CC[C@@]23CCS[C@H]2CC[C@H]3C1

| conformer | shape | ΔE (kJ/mol) |
| --- | --- | --- |
| 1 | C5 on C4 axial; C8 on C4 equatorial; C10 on C11 axial | 0.0 |
| 2 | differs in other angles | 18.5 |
| 3 | differs in other angles | 24.6 |

### C1CC[C@@]23CCS[C@H]2CCC[C@H]3C1

| conformer | shape | ΔE (kJ/mol) |
| --- | --- | --- |
| 1 | C5 on C4 axial; C8 on C4 equatorial; C11 on C12 axial; C3 on C4 axial; C5 on C4 equatorial; S7 on C8 equatorial; C13 on C12 equatorial | 0.0 |
| 2 | differs in other angles | 26.1 |
| 3 | differs in other angles | 33.2 |